Proton affinities (computed, gas phase, 298.15 K, from a machine-learned potential, ±0.5 kcal/mol)

C#CCNC(=O)c1cccc(CO)c1

ion formed: atom; proton affinity (kcal/mol)
- C#CCNC(=[OH+])c1cccc(CO)c1: O; 218.7
- C#CCNC(=O)c1cccc(C[OH2+])c1: O; 190.5

CCc1cccc2cc(C=O)[nH]c12

- CCc1cccc2cc(C=[OH+])[nH]c12: O; 211.2

carboxymethyloxirane, O=C(O)CC1CO1

- OC(=[OH+])CC1CO1: O; 202.0
- O=C(O)CC1C[OH+]1: O; 201.8

CC(=O)Nc1cnnnc1

- CC(=O)Nc1cn[nH+]nc1: N; 221.1
- CC(=O)Nc1cnn[nH+]c1: N; 214.7
- CC(=[OH+])Nc1cnnnc1: O; 193.6

COCNS(=O)(=O)CBr

- C[OH+]CNS(=O)(=O)CBr: O; 196.0
- COCNS(=O)(=[OH+])CBr: O; 194.4

COc1ccc(C(O)C=CO)cc1

- COc1ccc(C([OH2+])C=CO)cc1: O; 205.0
- C[OH+]c1ccc(C(O)C=CO)cc1: O; 187.9

CS(=O)(=O)c1onnc1Cl

- CS(=O)(=O)c1on[nH+]c1Cl: N; 181.9
- CS(=O)(=[OH+])c1onnc1Cl: O; 179.1
- CS(=O)(=O)c1o[nH+]nc1Cl: N; 174.9

O=C(CS)NCO

- OCNC(=[OH+])CS: O; 209.3
- O=C(C[SH2+])NCO: S; 188.4

CC(=O)CNS(=O)(=O)c1cccc(N(C)C)c1

- CC(=O)CNS(=O)(=O)c1cccc([NH+](C)C)c1: N; 223.6
- CC(=O)CNS(=O)(=[OH+])c1cccc(N(C)C)c1: O; 212.0
- CC(=[OH+])CNS(=O)(=O)c1cccc(N(C)C)c1: O; 211.4